Reaction energies, computed (isolated molecules, 298.15 K, ±2 to 4 kJ/mol)

reaction	type	heat of reaction (kJ/mol)
CN=CC(N)=O + methane (C) -> C=NC + acetamide (CC(N)=O)	exchange of groups with methane	35
CN=CC(N)=O + methane (C) -> CC=NC + formamide (NC=O)	exchange of groups with methane	35
CNc1cccc(C(N)=O)c1 + chlorine (ClCl) -> CNc1cc(Cl)cc(C(N)=O)c1 + hydrogen chloride (Cl)	chlorination of the aromatic ring	-123
CNc1cccc(C(N)=O)c1 + water (O) -> CNc1cccc(C(=O)O)c1 + ammonia (N)	hydrolysis of the C(=O)-N bond	0
COCC(=O)C=CCCc1ccccc1 + chlorine (ClCl) -> COCC(=O)C=CCCc1ccc(Cl)cc1 + hydrogen chloride (Cl)	chlorination of the aromatic ring	-124
COCC(=O)C=CCCc1ccccc1 + nitric acid (O[N+](=O)[O-]) -> COCC(=O)C=CCCc1cccc([N+](=O)[O-])c1 + water (O)	nitration of the aromatic ring with nitric acid	-125
CCOc1ncc2ccc(C)cc2c1B(O)O + nitric acid (O[N+](=O)[O-]) -> CCOc1nc([N+](=O)[O-])c2ccc(C)cc2c1B(O)O + water (O)	nitration of the aromatic ring with nitric acid	-109
CCOc1ncc2ccc(C)cc2c1B(O)O + nitric acid (O[N+](=O)[O-]) -> CCOc1ncc2c([N+](=O)[O-])cc(C)cc2c1B(O)O + water (O)	nitration of the aromatic ring with nitric acid	-108
CSCNCS + chlorine (ClCl) -> CSC(Cl)NCS + hydrogen chloride (Cl)	chlorination of a saturated carbon	-128
CSCNCS + hydrogen peroxide (OO) -> CS(=O)CNCS + water (O)	oxidation of the sulfur atom with hydrogen peroxide	-212
O=C(COC(F)(F)F)C(=O)C[N+](=O)[O-] + water (O) -> O=C(C[N+](=O)[O-])C(O)(O)COC(F)(F)F	hydration of the carbonyl group	-47
O=C(COC(F)(F)F)C(=O)C[N+](=O)[O-] + hydrogen cyanide (C#N) -> N#CC(O)(COC(F)(F)F)C(=O)C[N+](=O)[O-]	addition of hydrogen cyanide to the carbonyl group	-56
NC(=O)CNc1cccc(N)c1 + methane (C) -> acetamide (CC(N)=O) + CNc1cccc(N)c1	exchange of groups with methane	26
NC(=O)CNc1cccc(N)c1 + nitric acid (O[N+](=O)[O-]) -> NC(=O)CNc1cc(N)cc([N+](=O)[O-])c1 + water (O)	nitration of the aromatic ring with nitric acid	-131
O=C(O)CCC(=O)c1ccc(C(F)(F)F)cc1 + chlorine (ClCl) -> O=C(O)CC(Cl)C(=O)c1ccc(C(F)(F)F)cc1 + hydrogen chloride (Cl)	chlorination of a saturated carbon	-110
O=C(O)CCC(=O)c1ccc(C(F)(F)F)cc1 -> CCC(=O)c1ccc(C(F)(F)F)cc1 + carbon dioxide (O=C=O)	loss of carbon dioxide	-25
COC(=O)N1CCOC(Cl)C1 + water (O) -> COC(=O)N1CCOC(O)C1 + hydrogen chloride (Cl)	exchange of chlorine for hydroxyl	1
COC(=O)N1CCOC(Cl)C1 + water (O) -> methanol (CO) + O=C(O)N1CCOC(Cl)C1	hydrolysis of the C(=O)-O bond	16
CCc1c[nH]c2cc(C=O)ccc12 + methanol (CO) -> CCc1c[nH]c2cc(C(O)OC)ccc12	addition of methanol to the carbonyl group	-29
CCc1c[nH]c2cc(C=O)ccc12 + hydrogen peroxide (OO) -> CCc1c[nH]c2cc(C(=O)O)ccc12 + water (O)	oxidation of the C(=O)-H group with hydrogen peroxide	-363
FCc1cnc[nH]1 + methane (C) -> fluoromethane (CF) + Cc1cnc[nH]1	exchange of groups with methane	17
FCc1cnc[nH]1 + nitric acid (O[N+](=O)[O-]) -> O=[N+]([O-])c1ncc(CF)[nH]1 + water (O)	nitration of the aromatic ring with nitric acid	-107
CC(=O)C1CC(C(C)(C)CC(=O)O)C1 + methane (C) -> CC(=O)C1CC(C(C)C)C1 + propionic acid (CCC(=O)O)	exchange of groups with methane	12
CC(=O)C1CC(C(C)(C)CC(=O)O)C1 + hydrogen ([H][H]) -> CC(=O)C(C)CCC(C)(C)CC(=O)O	opening of the four-membered ring with hydrogen	-136